Bonds broken and formed (calculated, isolated molecules, 298.15 K, bond dissociation enthalpies in kcal/mol, ±0.5 kcal/mol):

CCC#CCC1CC1 + S -> CS + CC#CCC1CC1: ΔH 4.1 kcal/mol
  broken: C-C in CCC#CCC1CC1 78.3, S-H in S 90.9
  formed: C-S in CS 74.4, C-H in CC#CCC1CC1 90.7

CCC#CCCN + CCl -> C + CC(Cl)C#CCCN: ΔH -4.0 kcal/mol
  broken: H-C in CCC#CCCN 88.4, C-Cl in CCl 83.6
  formed: H-C in C 104.7, C-Cl in CC(Cl)C#CCCN 71.3

CCCC#CCC(C)=O + F -> CC(=O)CF + C#CCCC: ΔH 16.4 kcal/mol
  broken: C-C in CCCC#CCC(C)=O 117.9, F-H in F 136.3
  formed: C-F in CC(=O)CF 104.7, C-H in C#CCCC 133.1

CCCC#CCCN + BrBr -> Br + CC(Br)CC#CCCN: ΔH -13.5 kcal/mol
  broken: H-C in CCCC#CCCN 100.0, Br-Br in BrBr 46.0
  formed: H-Br in Br 87.2, C-Br in CC(Br)CC#CCCN 72.3

CCCC#CC[N+](=O)[O-] + [H][H] -> CC#CC[N+](=O)[O-] + CC: ΔH -9.8 kcal/mol
  broken: C-C in CCCC#CC[N+](=O)[O-] 79.0, H-H in [H][H] 104.1
  formed: C-H in CC#CC[N+](=O)[O-] 91.9, C-H in CC 101.0